# Electron affinities of radicals (calculated, isolated molecules, 298.15 K, ±0.5 kcal/mol)

radical,anion,electron affinity (kcal/mol)
CCCCC[CH]C(=O)O,CCCCC[CH-]C(=O)O,39.5
CCCCCCC([O])=O,CCCCCCC(=O)[O-],78.7
[CH2]C(=O)NC(C)F,[CH2-]C(=O)NC(C)F,41.9
CC(=O)[N]C(C)F,CC(=O)[N-]C(C)F,70.4
[NH]C(=O)CC=NCBr,[NH-]C(=O)CC=NCBr,77.1
[O]c1cnc(C=O)cn1,O=Cc1cnc([O-])cn1,85.1
CCC1CCC[C]1C#N,CCC1CCC[C-]1C#N,28.0
CC=CC([O])C(C)(C)C,CC=CC([O-])C(C)(C)C,49.7
[NH]Cc1ncno1,[NH-]Cc1ncno1,32.9
C=C(F)COC=CC[NH],C=C(F)COC=CC[NH-],24.5
[C]#CCN=CC[N+](=O)[O-],[C-]#CCN=CC[N+](=O)[O-],82.1